Heats of reaction (calculated, gas phase, 298.15 K, machine-learned potential, ±0.9 kcal/mol):

reaction: type | ΔH (kcal/mol)
- CSc1cc(NO)cc2ccc(N(C)CCl)cc12 + ClCl (chlorine) -> CSc1cc(NO)cc2ccc(N(C)CCl)c(Cl)c12 + Cl (hydrogen chloride): chlorination of the aromatic ring | -18.2
- CSc1cc(NO)cc2ccc(N(C)CCl)cc12 + ClCl (chlorine) -> CSc1cc(NO)cc2ccc(N(CCl)CCl)cc12 + Cl (hydrogen chloride): chlorination of a saturated carbon | -30.2
- CSc1cc(NO)cc2ccc(N(C)CCl)cc12 + ClCl (chlorine) -> CSc1cc(NO)c(Cl)c2ccc(N(C)CCl)cc12 + Cl (hydrogen chloride): chlorination of the aromatic ring | -29.1
- CSc1cc(NO)cc2ccc(N(C)CCl)cc12 + O[N+](=O)[O-] (nitric acid) -> CSc1cc(NO)cc2ccc(N(C)CCl)c([N+](=O)[O-])c12 + O (water): nitration of the aromatic ring with nitric acid | -20.0
- CSc1cc(NO)cc2ccc(N(C)CCl)cc12 + OO (hydrogen peroxide) -> CN(CCl)c1ccc2cc(NO)cc(S(C)=O)c2c1 + O (water): oxidation of the sulfur atom with hydrogen peroxide | -50.7
- CSc1cc(NO)cc2ccc(N(C)CCl)cc12 + O (water) -> CSc1cc(NO)cc2ccc(N(C)CO)cc12 + Cl (hydrogen chloride): exchange of chlorine for hydroxyl | 5.3
- CSc1cc(NO)cc2ccc(N(C)CCl)cc12 + O[N+](=O)[O-] (nitric acid) -> CSc1c([N+](=O)[O-])c(NO)cc2ccc(N(C)CCl)cc12 + O (water): nitration of the aromatic ring with nitric acid | -25.1
- CSc1cc(NO)cc2ccc(N(C)CCl)cc12 + ClCl (chlorine) -> CSc1cc(NO)cc2ccc(N(C)C(Cl)Cl)cc12 + Cl (hydrogen chloride): chlorination of a saturated carbon | -25.7
- CSc1cc(S)cc(C(C)C)c1SC + OO (hydrogen peroxide) -> CSc1cc(S)cc(C(C)C)c1S(C)=O + O (water): oxidation of the sulfur atom with hydrogen peroxide | -49.3
- CSc1cc(S)cc(C(C)C)c1SC + C (methane) -> CCC (propane) + CSc1cc(S)cc(C)c1SC: exchange of groups with methane | 3.3
- CSc1cc(S)cc(C(C)C)c1SC + O[N+](=O)[O-] (nitric acid) -> CSc1c(C(C)C)cc(S)c([N+](=O)[O-])c1SC + O (water): nitration of the aromatic ring with nitric acid | -23.9
- CSc1cc(S)cc(C(C)C)c1SC + ClCl (chlorine) -> CSc1c(C(C)C)cc(S)c(Cl)c1SC + Cl (hydrogen chloride): chlorination of the aromatic ring | -26.4
- CSc1cc(S)cc(C(C)C)c1SC + ClCl (chlorine) -> CSc1cc(S)cc(C(C)(C)Cl)c1SC + Cl (hydrogen chloride): chlorination of a saturated carbon | -26.8
- CSc1cc(S)cc(C(C)C)c1SC + ClCl (chlorine) -> CSc1cc(S)cc(C(C)CCl)c1SC + Cl (hydrogen chloride): chlorination of a saturated carbon | -28.9
- CSc1cc(S)cc(C(C)C)c1SC + OO (hydrogen peroxide) -> CSc1c(C(C)C)cc(S)cc1S(C)=O + O (water): oxidation of the sulfur atom with hydrogen peroxide | -53.2
- CSc1cc(S)cc(C(C)C)c1SC + O[N+](=O)[O-] (nitric acid) -> CSc1cc(S)c([N+](=O)[O-])c(C(C)C)c1SC + O (water): nitration of the aromatic ring with nitric acid | -22.7